Enthalpies of isomers (calculated, gas phase, 298.15 K)

**C16H16O2 (±0.8 kcal/mol)**

| isomer | relative enthalpy (kcal/mol) |
| --- | --- |
| O=C(CCc1ccccc1)OCc1ccccc1 | 0.0 |
| COc1ccc(/C=C\OCc2ccccc2)cc1 | 40.3 |
| C=CO[C@@H](/C=C/c1ccco1)Cc1ccccc1 | 55.0 |
| C=C[C@@H](O/C=C\Cc1ccccc1)c1ccco1 | 62.0 |

**C13H12N2O (±0.3 kcal/mol)**

| isomer | relative enthalpy (kcal/mol) |
| --- | --- |
| Nc1ccc([C@@H]2O[C@H]2c2ccncc2)cc1 | 0.0 |
| Nc1ccc([C@@H]2O[C@@H]2c2ccncc2)cc1 | 1.6 |